## Calculated geometry and vibrations (gas phase, Å, at the energy minimum)

### CC(=O)C[Si](C)(C)[C@H]1CCC[C@H]2CC[C@H](NO)[C@@]21CN, C15H30N2O2Si

Harmonic vibrations (cm^-1): 50, 56, 73, 86, 88, 105, 116, 124, 130, 144, 154, 160, 175, 187, 190, 206, 215, 217, 238, 243, 275, 304, 310, 318, 336, 339, 355, 396, 399, 418, 470, 483, 500, 517, 557, 563, 609, 658, 669, 678, 685, 725, 732, 763, 796, 804, 815, 843, 849, 849, 865, 875, 878, 893, 907, 910, 953, 966, 970, 984, 992, 1010, 1024, 1040, 1071, 1084, 1100, 1109, 1132, 1134, 1138, 1144, 1161, 1165, 1168, 1194, 1233, 1250, 1259, 1267, 1273, 1282, 1284, 1292, 1299, 1323, 1330, 1340, 1346, 1353, 1372, 1379, 1381, 1385, 1394, 1409, 1414, 1415, 1454, 1460, 1464, 1470, 1472, 1477, 1486, 1488, 1491, 1492, 1495, 1508, 1516, 1523, 1650, 1740, 2961, 3013, 3016, 3020, 3026, 3026, 3035, 3038, 3039, 3043, 3043, 3048, 3064, 3068, 3070, 3083, 3092, 3095, 3100, 3104, 3115, 3118, 3120, 3131, 3140, 3160, 3500, 3501, 3595, 3839
Zero-point energy: 278.1 kcal/mol
Entropy at 298.15 K (vibrations below 60 cm^-1 counted as 60): 656.0 J/(mol K)
Rotational constants (GHz): 0.441, 0.264, 0.224

50
CC(=O)C[Si](C)(C)[C@H]1CCC[C@H]2CC[C@H](NO)[C@@]21CN
C 0.0810 3.0345 -1.5061
N -2.7453 0.2358 1.0890
H -1.1222 -0.0007 2.3954
H 2.7198 1.6371 -2.5454
C -1.9081 -2.9030 0.8727
H -2.8268 -3.4237 0.6059
H 1.3611 -1.6752 0.2846
H 1.4035 -0.6897 -1.5233
C -0.6494 -2.6471 -1.4097
O -3.4895 0.6721 2.2463
H 1.0871 -0.4751 2.8584
H 0.5293 0.3989 -2.5750
H -1.3085 0.5713 -0.9807
H -1.1679 -3.6673 1.1147
H -0.1086 2.0718 2.3398
C 0.3996 -0.3715 -1.8113
H 0.4607 -2.3007 1.6420
C -1.6132 -0.5500 1.5884
H 0.4328 4.0444 -1.2860
N 1.2967 -0.3536 1.8779
H 0.2713 -3.1120 -1.0464
C -0.6427 -0.8785 0.4343
H 2.5423 1.8870 1.2222
C 3.5723 1.2554 -1.9845
H -1.5509 -2.2532 2.9359
C -1.4185 -2.0133 -0.2680
H -1.2694 -1.2116 -2.8741
H -0.9954 3.0930 -1.6809
H 2.6314 2.9623 -0.1956
C -0.3297 -1.5622 -2.4367
H 4.3301 2.0406 -1.9746
H 0.2701 -1.9675 -3.2538
H 0.5457 2.7231 -2.4429
H -1.2403 -3.4403 -1.8729
H -3.1522 -1.8546 2.3624
C -0.3364 0.2327 -0.5902
H 3.9772 0.3698 -2.4644
C 2.3590 1.9623 0.1529
C -2.1105 -1.9295 2.0586
C 3.1842 0.9433 -0.5604
Si 0.4629 1.8752 -0.0726
H -4.3821 0.3886 2.0400
H 0.2219 3.6423 1.6030
H -2.3019 -1.5333 -0.7016
O 3.5448 -0.0940 -0.0315
C -0.2672 2.6773 1.4504
H -1.3359 2.8772 1.3522
C 0.6598 -1.3938 1.0665
H -2.3725 1.1093 0.7346
H 2.3005 -0.4039 1.7602

### N[C@H](C(=O)O)C(=O)NCCl, C4H7ClN2O3

Harmonic vibrations (cm^-1): 50, 53, 80, 101, 200, 273, 314, 324, 342, 386, 449, 528, 595, 640, 672, 721, 730, 798, 888, 897, 911, 985, 1042, 1100, 1147, 1200, 1256, 1267, 1278, 1292, 1346, 1385, 1452, 1484, 1582, 1658, 1766, 1823, 3067, 3128, 3202, 3425, 3480, 3522, 3603
Zero-point energy: 80.7 kcal/mol
Entropy at 298.15 K (vibrations below 60 cm^-1 counted as 60): 421.9 J/(mol K)
Rotational constants (GHz): 1.799, 0.684, 0.582

17
N[C@H](C(=O)O)C(=O)NCCl
H 1.2533 0.8249 0.8561
O -1.6429 -0.3519 0.7210
O 1.2817 -1.2792 -2.1995
H -1.6255 0.0726 -2.5931
O 2.1723 0.2495 -0.8426
Cl 0.7693 -1.0694 3.2418
H 0.7141 1.2746 3.1634
N 0.3277 0.6612 1.2331
C -0.2197 0.2381 -1.1117
C 0.1577 0.5110 2.6349
H -0.8968 0.5442 2.8778
N -1.1714 -0.5127 -1.9085
H -0.2079 1.3011 -1.3596
C -0.5836 0.1342 0.3785
H -1.8856 -0.8776 -1.2849
C 1.2112 -0.2601 -1.3630
H 0.3460 -1.4606 -2.4436

### NC(=O)c1cc(C2CC2)ccn1, C9H10N2O

Harmonic vibrations (cm^-1): 51, 71, 125, 127, 184, 240, 286, 348, 374, 390, 428, 487, 561, 575, 620, 658, 728, 735, 794, 799, 834, 856, 869, 926, 944, 947, 989, 1014, 1055, 1081, 1083, 1102, 1126, 1132, 1146, 1209, 1216, 1251, 1289, 1307, 1372, 1427, 1467, 1477, 1509, 1522, 1598, 1605, 1657, 1764, 3148, 3151, 3175, 3177, 3196, 3207, 3236, 3249, 3597, 3747
Zero-point energy: 111.8 kcal/mol
Entropy at 298.15 K (vibrations below 60 cm^-1 counted as 60): 424.6 J/(mol K)
Rotational constants (GHz): 1.686, 0.640, 0.481

22
NC(=O)c1cc(C2CC2)ccn1
H 1.2220 0.7364 3.2074
N 0.1433 1.6195 1.6989
H -0.6950 0.2504 -1.2444
C 0.6312 -2.0737 -0.4374
C -0.2435 0.2807 -0.2630
C -0.3680 1.4473 0.4741
H -1.3433 -1.9713 -1.4402
N -1.1924 3.6856 0.6724
C -1.1218 2.6036 -0.1277
C 0.8131 -2.0721 -1.9370
H -0.7492 3.6523 1.5728
H -1.6700 4.5031 0.3455
O -1.6129 2.5356 -1.2410
C 0.8102 0.5890 2.2177
H 1.5097 -2.7849 -2.3498
C 0.4531 -0.7969 0.2831
H -0.6354 -3.6489 -1.3586
H 1.1863 -2.8231 0.1084
H 1.5398 -1.4173 2.0367
C 0.9880 -0.6203 1.5577
H 0.7942 -1.1103 -2.4270
C -0.4595 -2.5847 -1.3485

### C[C@H](C#N)OC(F)(F)F, C4H4F3NO

Harmonic vibrations (cm^-1): 35, 75, 157, 193, 226, 272, 335, 406, 448, 538, 558, 619, 660, 693, 834, 875, 997, 1084, 1140, 1155, 1208, 1278, 1323, 1356, 1396, 1424, 1495, 1506, 2299, 3065, 3091, 3156, 3161
Zero-point energy: 53.0 kcal/mol
Entropy at 298.15 K (vibrations below 60 cm^-1 counted as 60): 386.8 J/(mol K)
Rotational constants (GHz): 2.649, 1.200, 0.986

13
C[C@H](C#N)OC(F)(F)F
C -0.0922 -0.1523 -0.4510
F 0.3560 1.3229 2.6652
H -0.7330 -2.1274 0.0423
C -0.1780 1.2023 1.4692
H 0.9572 -2.0194 -0.4850
O 0.3415 0.1019 0.8909
C -0.0509 -1.6515 -0.6568
H -0.3474 -1.8917 -1.6749
N 1.4954 1.0302 -2.1802
F -1.5059 1.1145 1.6026
F 0.0650 2.3092 0.7696
H -1.1044 0.2273 -0.5866
C 0.7968 0.5342 -1.4052